# Effects of one substituent (computed, gas phase, 298.15 K, machine-learned potential, ±0.5 kcal/mol)

## Bond dissociation enthalpy

{"substituent": "phenyl", "molecule": "CC(=O)NCOC(=O)NCc1ccccc1", "product": "CC(=O)N[CH]OC(=O)NCc1ccccc1 + [H]", "bond_dissociation_enthalpy_kcal_per_mol": 100.7}
{"substituent": "benzyl", "molecule": "CC(=O)NCOC(=O)NCCc1ccccc1", "product": "CC(=O)N[CH]OC(=O)NCCc1ccccc1 + [H]", "bond_dissociation_enthalpy_kcal_per_mol": 98.8}
{"substituent": "trifluoromethyl", "molecule": "CC(=O)NCOC(=O)NCC(F)(F)F", "product": "CC(=O)N[CH]OC(=O)NCC(F)(F)F + [H]", "bond_dissociation_enthalpy_kcal_per_mol": 98.8}
{"substituent": "dimethylamino", "molecule": "CC(=O)NCOC(=O)NCN(C)C", "product": "CC(=O)N[CH]OC(=O)NCN(C)C + [H]", "bond_dissociation_enthalpy_kcal_per_mol": 98.3}
{"substituent": "chloro", "molecule": "CC(=O)NCOC(=O)NCCl", "product": "CC(=O)N[CH]OC(=O)NCCl + [H]", "bond_dissociation_enthalpy_kcal_per_mol": 101.0}
{"substituent": "ethynyl", "molecule": "C#CCNC(=O)OCNC(C)=O", "product": "C#CCNC(=O)O[CH]NC(C)=O + [H]", "bond_dissociation_enthalpy_kcal_per_mol": 98.2}
{"substituent": "fluoro", "molecule": "CC(=O)NCOC(=O)NCF", "product": "CC(=O)N[CH]OC(=O)NCF + [H]", "bond_dissociation_enthalpy_kcal_per_mol": 98.8}
{"substituent": "H", "molecule": "CNC(=O)OCNC(C)=O", "product": "CNC(=O)O[CH]NC(C)=O + [H]", "bond_dissociation_enthalpy_kcal_per_mol": 98.1}
{"substituent": "methylsulfonyl", "molecule": "CC(=O)NCOC(=O)NCS(C)(=O)=O", "product": "CC(=O)N[CH]OC(=O)NCS(C)(=O)=O + [H]", "bond_dissociation_enthalpy_kcal_per_mol": 100.3}
{"substituent": "ethyl", "molecule": "CCCNC(=O)OCNC(C)=O", "product": "CCCNC(=O)O[CH]NC(C)=O + [H]", "bond_dissociation_enthalpy_kcal_per_mol": 99.0}
{"substituent": "carboxy", "molecule": "CC(=O)NCOC(=O)NCC(=O)O", "product": "CC(=O)N[CH]OC(=O)NCC(=O)O + [H]", "bond_dissociation_enthalpy_kcal_per_mol": 100.0}
{"substituent": "aminomethyl", "molecule": "CC(=O)NCOC(=O)NCCN", "product": "CC(=O)N[CH]OC(=O)NCCN + [H]", "bond_dissociation_enthalpy_kcal_per_mol": 101.2}
{"substituent": "amino", "molecule": "CC(=O)NCOC(=O)NCN", "product": "CC(=O)N[CH]OC(=O)NCN + [H]", "bond_dissociation_enthalpy_kcal_per_mol": 98.1}
{"substituent": "methylthio", "molecule": "CSCNC(=O)OCNC(C)=O", "product": "CSCNC(=O)O[CH]NC(C)=O + [H]", "bond_dissociation_enthalpy_kcal_per_mol": 98.5}
{"substituent": "acetoxy", "molecule": "CC(=O)NCOC(=O)NCOC(C)=O", "product": "CC(=O)N[CH]OC(=O)NCOC(C)=O + [H]", "bond_dissociation_enthalpy_kcal_per_mol": 98.5}
{"substituent": "nitro", "molecule": "CC(=O)NCOC(=O)NC[N+](=O)[O-]", "product": "CC(=O)N[CH]OC(=O)NC[N+](=O)[O-] + [H]", "bond_dissociation_enthalpy_kcal_per_mol": 101.0}
{"substituent": "acetamido", "molecule": "CC(=O)NCNC(=O)OCNC(C)=O", "product": "CC(=O)N[CH]OC(=O)NCNC(C)=O + [H]", "bond_dissociation_enthalpy_kcal_per_mol": 98.3}
{"substituent": "acetyl", "molecule": "CC(=O)CNC(=O)OCNC(C)=O", "product": "CC(=O)CNC(=O)O[CH]NC(C)=O + [H]", "bond_dissociation_enthalpy_kcal_per_mol": 98.1}
{"substituent": "methoxy", "molecule": "COCNC(=O)OCNC(C)=O", "product": "COCNC(=O)O[CH]NC(C)=O + [H]", "bond_dissociation_enthalpy_kcal_per_mol": 98.4}
{"substituent": "cyclopropyl", "molecule": "CC(=O)NCOC(=O)NCC1CC1", "product": "CC(=O)N[CH]OC(=O)NCC1CC1 + [H]", "bond_dissociation_enthalpy_kcal_per_mol": 98.4}

{"substituent": "amino", "molecule": "CC(=O)N1CCC(N)C1", "product": "CC(=O)N1[CH]C(N)CC1 + [H]", "bond_dissociation_enthalpy_kcal_per_mol": 91.3}
{"substituent": "nitro", "molecule": "CC(=O)N1CCC([N+](=O)[O-])C1", "product": "CC(=O)N1[CH]C([N+](=O)[O-])CC1 + [H]", "bond_dissociation_enthalpy_kcal_per_mol": 88.8}
{"substituent": "ethyl", "molecule": "CCC1CCN(C(C)=O)C1", "product": "CCC1[CH]N(C(C)=O)CC1 + [H]", "bond_dissociation_enthalpy_kcal_per_mol": 90.8}
{"substituent": "isopropyl", "molecule": "CC(=O)N1CCC(C(C)C)C1", "product": "CC(=O)N1[CH]C(C(C)C)CC1 + [H]", "bond_dissociation_enthalpy_kcal_per_mol": 90.7}
{"substituent": "formyl", "molecule": "CC(=O)N1CCC(C=O)C1", "product": "CC(=O)N1[CH]C(C=O)CC1 + [H]", "bond_dissociation_enthalpy_kcal_per_mol": 91.0}
{"substituent": "tert-butyl", "molecule": "CC(=O)N1CCC(C(C)(C)C)C1", "product": "CC(=O)N1[CH]C(C(C)(C)C)CC1 + [H]", "bond_dissociation_enthalpy_kcal_per_mol": 90.1}
{"substituent": "acetoxy", "molecule": "CC(=O)OC1CCN(C(C)=O)C1", "product": "CC(=O)OC1[CH]N(C(C)=O)CC1 + [H]", "bond_dissociation_enthalpy_kcal_per_mol": 89.7}
{"substituent": "dimethylamino", "molecule": "CC(=O)N1CCC(N(C)C)C1", "product": "CC(=O)N1[CH]C(N(C)C)CC1 + [H]", "bond_dissociation_enthalpy_kcal_per_mol": 91.6}
{"substituent": "fluoro", "molecule": "CC(=O)N1CCC(F)C1", "product": "CC(=O)N1[CH]C(F)CC1 + [H]", "bond_dissociation_enthalpy_kcal_per_mol": 89.8}
{"substituent": "acetyl", "molecule": "CC(=O)C1CCN(C(C)=O)C1", "product": "CC(=O)C1[CH]N(C(C)=O)CC1 + [H]", "bond_dissociation_enthalpy_kcal_per_mol": 90.5}
{"substituent": "methoxycarbonyl", "molecule": "COC(=O)C1CCN(C(C)=O)C1", "product": "COC(=O)C1[CH]N(C(C)=O)CC1 + [H]", "bond_dissociation_enthalpy_kcal_per_mol": 91.3}
{"substituent": "aminomethyl", "molecule": "CC(=O)N1CCC(CN)C1", "product": "CC(=O)N1[CH]C(CN)CC1 + [H]", "bond_dissociation_enthalpy_kcal_per_mol": 91.2}
{"substituent": "chloro", "molecule": "CC(=O)N1CCC(Cl)C1", "product": "CC(=O)N1[CH]C(Cl)CC1 + [H]", "bond_dissociation_enthalpy_kcal_per_mol": 88.3}
{"substituent": "methylsulfonyl", "molecule": "CC(=O)N1CCC(S(C)(=O)=O)C1", "product": "CC(=O)N1[CH]C(S(C)(=O)=O)CC1 + [H]", "bond_dissociation_enthalpy_kcal_per_mol": 88.9}
{"substituent": "hydroxy", "molecule": "CC(=O)N1CCC(O)C1", "product": "CC(=O)N1[CH]C(O)CC1 + [H]", "bond_dissociation_enthalpy_kcal_per_mol": 91.3}
{"substituent": "methyl", "molecule": "CC(=O)N1CCC(C)C1", "product": "CC(=O)N1[CH]C(C)CC1 + [H]", "bond_dissociation_enthalpy_kcal_per_mol": 90.8}
{"substituent": "carboxy", "molecule": "CC(=O)N1CCC(C(=O)O)C1", "product": "CC(=O)N1[CH]C(C(=O)O)CC1 + [H]", "bond_dissociation_enthalpy_kcal_per_mol": 90.6}
{"substituent": "cyano", "molecule": "CC(=O)N1CCC(C#N)C1", "product": "CC(=O)N1[CH]C(C#N)CC1 + [H]", "bond_dissociation_enthalpy_kcal_per_mol": 91.2}
{"substituent": "bromo", "molecule": "CC(=O)N1CCC(Br)C1", "product": "CC(=O)N1[CH]C(Br)CC1 + [H]", "bond_dissociation_enthalpy_kcal_per_mol": 87.3}
{"substituent": "H", "molecule": "CC(=O)N1CCCC1", "product": "CC(=O)N1[CH]CCC1 + [H]", "bond_dissociation_enthalpy_kcal_per_mol": 90.7}

## Deprotonation enthalpy

{"substituent": "nitro", "molecule": "CC(C)N1CCOC([N+](=O)[O-])C1", "product": "CC(C)N1CCO[C-]([N+](=O)[O-])C1", "deprotonation_enthalpy_kcal_per_mol": 360.1}
{"substituent": "formyl", "molecule": "CC(C)N1CCOC(C=O)C1", "product": "CC(C)N1CCO[C-](C=O)C1", "deprotonation_enthalpy_kcal_per_mol": 362.9}
{"substituent": "acetyl", "molecule": "CC(=O)C1CN(C(C)C)CCO1", "product": "CC(=O)[C-]1CN(C(C)C)CCO1", "deprotonation_enthalpy_kcal_per_mol": 366.2}
{"substituent": "carbamoyl", "molecule": "CC(C)N1CCOC(C(N)=O)C1", "product": "CC(C)N1CCO[C-](C(N)=O)C1", "deprotonation_enthalpy_kcal_per_mol": 374.7}
{"substituent": "cyano", "molecule": "CC(C)N1CCOC(C#N)C1", "product": "CC(C)N1CCO[C-](C#N)C1", "deprotonation_enthalpy_kcal_per_mol": 372.4}
{"substituent": "methylsulfonyl", "molecule": "CC(C)N1CCOC(S(C)(=O)=O)C1", "product": "CC(C)N1CCO[C-](S(C)(=O)=O)C1", "deprotonation_enthalpy_kcal_per_mol": 371.3}
{"substituent": "methoxycarbonyl", "molecule": "COC(=O)C1CN(C(C)C)CCO1", "product": "COC(=O)[C-]1CN(C(C)C)CCO1", "deprotonation_enthalpy_kcal_per_mol": 370.9}
{"substituent": "carboxy", "molecule": "CC(C)N1CCOC(C(=O)O)C1", "product": "CC(C)N1CCO[C-](C(=O)O)C1", "deprotonation_enthalpy_kcal_per_mol": 369.2}